**Enthalpies of isomers of C11H14N2 (calculated, isolated molecules, 298.15 K, ±0.2 kcal/mol)**

| isomer | enthalpy above the lowest of these (kcal/mol) |
| --- | --- |
| C=C(C)C/C(=N\C)c1ccncc1 | 0.0 |
| C=C(C)C/C(=N/C)c1ccncc1 | 1.5 |